Geometry (computed, isolated molecules, Å, at the energy minimum):

13
C4H6FNO
H 1.5470 -1.1637 0.1210
C 0.8515 0.7148 0.8116
H -1.4656 -1.0493 0.5368
C -0.7378 0.3825 -0.8744
H 0.6665 -1.2597 1.6437
C 0.6824 -0.7875 0.6664
O 1.6253 1.3101 1.5198
H -1.7547 0.6905 -1.1008
N -0.0677 1.2996 -0.0336
F -0.0902 0.2848 -2.1113
H -0.0337 2.2877 -0.2159
H -0.6106 -1.7688 -0.8327
C -0.6124 -0.9409 -0.1306
SMILES: O=C1CC[C@H](F)N1

17
C5H6F3NO2
N -0.9975 -0.1919 1.1306
C -0.3659 -1.8515 -0.3723
H 0.6498 -2.2203 -0.2338
H -1.3301 -0.3678 -1.6198
F 1.4529 2.0255 -1.3324
F 2.7693 2.0376 0.3765
C -0.9398 -1.5651 1.0034
C -0.3699 0.5076 0.0752
O -1.2901 -2.3556 1.8432
C -0.3957 -0.4961 -1.0759
H -1.1793 0.2251 2.0273
H -0.8561 1.4546 -0.1429
O 1.0072 0.7944 0.4701
H -0.9433 -2.6254 -0.8680
C 1.5078 1.9424 0.0053
F 0.8509 3.0132 0.4725
H 0.4298 -0.3266 -1.7589
SMILES: O=C1CC[C@H](OC(F)(F)F)N1